## Computed tautomeric equilibria (isolated molecules, 298.15 K, ±0.2 kcal/mol)

tautomer A: tautomer B, ΔH (A to B) (kcal/mol), ΔG (A to B) (kcal/mol)
CC(=O)OCC(O)C#N: C=C(O)OCC(O)C#N, 28.0, 28.0
CC(=O)OCC(O)O: C=C(O)OCC(O)O, 27.3, 27.4
CC(O)C=O: C=C(O)CO, 9.3, 9.4
CC(O)C=O: CC(=O)CO, -4.3, -5.1
CC(O)C=O: CC(O)=CO, 5.7, 5.4